# Electron affinities of radicals (computed, isolated molecules, 298.15 K, ±2 kJ/mol)

{"radical": "N#C[C]1CCCC1c1ccccc1", "anion": "N#C[C-]1CCCC1c1ccccc1", "electron_affinity_kj_per_mol": 134.1}
{"radical": "[C]#CC(C)CC(F)(F)F", "anion": "[C-]#CC(C)CC(F)(F)F", "electron_affinity_kj_per_mol": 311.1}